## Reaction thermochemistry, calculated (gas phase, 298.15 K, from a machine-learned potential, ±0.7 kcal/mol)

| reaction | type | heat of reaction (kcal/mol) |
| --- | --- | --- |
| O=C1CC(Cl)(C(F)(F)F)C(=O)N1 + Cl = O=C1CC(C(F)(F)F)C(=O)N1 + ClCl | reverse of the chlorination of a saturated carbon | 22.5 |
| CC1CC(=O)NC1=O + FC(F)F = O=C1CC(C(F)(F)F)C(=O)N1 + C | reverse of the exchange of groups with methane | -3.7 |
| O=C1NC(=O)C(C(F)(F)F)C1Cl + Cl = O=C1CC(C(F)(F)F)C(=O)N1 + ClCl | reverse of the chlorination of a saturated carbon | 22.9 |